Electron affinities of radicals (computed, gas phase, 298.15 K, ±1.8 kJ/mol)

radical: anion, electron affinity (kJ/mol)
[NH]C=C(O)C1CC1: [NH-]C=C(O)C1CC1, 82.0
NC=C([O])C1CC1: NC=C([O-])C1CC1, 107.1
[NH]Cc1ccnc(S)n1: [NH-]Cc1ccnc(S)n1, 140.7
C#C[CH]C(=O)C=O: C#C[CH-]C(=O)C=O, 255.8
[C]#CCC(=O)C=O: [C-]#CCC(=O)C=O, 335.0